# Calculated conformers (isolated molecules, atoms numbered as in the SMILES, hydrogens last, from a machine-learned potential, ±0.4 kJ/mol)

## Cc1n[nH]c(CC(=O)[C@]23CCCC[C@H]2CCCOC3)n1

conformer: shape, ΔE (kJ/mol)
1: N4-C5-C6-C7 28°; C5-C6-C7-O8 -26°; C6-C7-C9-C10 -75°; C7 on C9 equatorial; C19 on C9 axial; C15 on C14 equatorial; hydrogen bond N4-H···O8 2.14 Å, 0.0
2: N4-C5-C6-C7 25°; C5-C6-C7-O8 -25°; C6-C7-C9-C10 -76°; C7 on C9 equatorial; C19 on C9 axial; C15 on C14 equatorial; hydrogen bond N4-H···O8 2.13 Å, 0.1
3: N4-C5-C6-C7 35°; C5-C6-C7-O8 -38°; C6-C7-C9-C10 -75°; C7 on C9 equatorial; C19 on C9 axial; C15 on C14 equatorial; hydrogen bond N4-H···O8 2.19 Å, 0.3
4: N4-C5-C6-C7 41°; C5-C6-C7-O8 -47°; C6-C7-C9-C10 -72°; C7 on C9 equatorial; C19 on C9 axial; C15 on C14 equatorial; hydrogen bond N4-H···O8 2.24 Å, 0.9
5: N4-C5-C6-C7 64°; C5-C6-C7-O8 -95°; C6-C7-C9-C10 -97°; C7 on C9 equatorial; C19 on C9 axial; C15 on C14 equatorial, 10.7

## N#Cc1ccc(C[C@H](CF)CC=O)cc1

1: C5-C6-C7-C8 -76°; C6-C7-C8-C9 -68°; C7-C8-C9-F10 -63°; C7-C8-C11-C12 -73°; C8-C11-C12-O13 -6°, 0.0
2: C5-C6-C7-C8 -77°; C6-C7-C8-C9 -59°; C7-C8-C9-F10 -59°; C7-C8-C11-C12 -164°; C8-C11-C12-O13 4°, 1.4
3: C5-C6-C7-C8 68°; C6-C7-C8-C9 -174°; C7-C8-C9-F10 -62°; C7-C8-C11-C12 -165°; C8-C11-C12-O13 4°, 2.5
4: C5-C6-C7-C8 108°; C6-C7-C8-C9 -69°; C7-C8-C9-F10 177°; C7-C8-C11-C12 -73°; C8-C11-C12-O13 -4°, 3.2
5: C5-C6-C7-C8 -84°; C6-C7-C8-C9 66°; C7-C8-C9-F10 53°; C7-C8-C11-C12 -66°; C8-C11-C12-O13 -3°, 3.8

## C=CCSCC#CC

1: C1-C2-C3-S4 109°; C2-C3-S4-C5 -65°; C3-S4-C5-C6 -60°, 0.0
2: C1-C2-C3-S4 114°; C2-C3-S4-C5 -66°; C3-S4-C5-C6 -180°, 7.4
3: C1-C2-C3-S4 -114°; C2-C3-S4-C5 -64°; C3-S4-C5-C6 -53°, 8.9
4: C1-C2-C3-S4 115°; C2-C3-S4-C5 168°; C3-S4-C5-C6 -61°, 9.0
5: C1-C2-C3-S4 -113°; C2-C3-S4-C5 -172°; C3-S4-C5-C6 -60°, 9.7

## NC[C@H](n1nc(OCF)nc1S(=O)(=O)c1nnon1)S(N)(=O)=O

1: H24-N1-C2-C3 167°; N1-C2-C3-N4 -63°; C2-C3-N4-N5 -58°; N5-C6-O7-C8 -167°; C6-O7-C8-F9 77°, 0.0
2: H24-N1-C2-C3 67°; N1-C2-C3-N4 -60°; C2-C3-N4-N5 -65°; N5-C6-O7-C8 173°; C6-O7-C8-F9 -76°, 3.3
3: H24-N1-C2-C3 106°; N1-C2-C3-N4 -176°; C2-C3-N4-N5 -27°; N5-C6-O7-C8 175°; C6-O7-C8-F9 -77°, 3.3
4: H24-N1-C2-C3 142°; N1-C2-C3-N4 -66°; C2-C3-N4-N5 -51°; N5-C6-O7-C8 167°; C6-O7-C8-F9 -76°, 5.8
5: H24-N1-C2-C3 -54°; N1-C2-C3-N4 -163°; C2-C3-N4-N5 -40°; N5-C6-O7-C8 172°; C6-O7-C8-F9 -76°, 11.6

## CC#C/C(C[C@H]1CO1)=N\O

1: C3-C4-C5-C6 -65°; C4-C5-C6-C7 91°; C4-N9-O10-H19 -179°, 0.0
2: C3-C4-C5-C6 65°; C4-C5-C6-C7 96°; C4-N9-O10-H19 179°, 1.0
3: C3-C4-C5-C6 63°; C4-C5-C6-C7 93°; C4-N9-O10-H19 179°, 1.0
4: C3-C4-C5-C6 -59°; C4-C5-C6-C7 -147°; C4-N9-O10-H19 179°, 2.6
5: C3-C4-C5-C6 179°; C4-C5-C6-C7 95°; C4-N9-O10-H19 180°, 2.6

## O=C(Nc1ccccc1)[C@H]1CCCCON1

1: O1-C2-N3-C4 -1°; C2-N3-C4-C5 7°; O1-C2-C10-C11 90°; hydrogen bond N3-H···O15 1.96 Å, 0.0
2: O1-C2-N3-C4 0°; C2-N3-C4-C5 8°; O1-C2-C10-C11 71°; hydrogen bond N3-H···O15 1.85 Å, 3.4
3: O1-C2-N3-C4 -1°; C2-N3-C4-C5 -179°; O1-C2-C10-C11 -161°, 8.8
4: O1-C2-N3-C4 0°; C2-N3-C4-C5 -179°; O1-C2-C10-C11 -155°, 9.5